One bond to hydrogen stretched or pressed, computed positions (Å) and forces (eV/Å, ±0.009). Atoms in the order of the SMILES, hydrogens last

molecule,bond,relaxed length (Å),length (Å),"force on H, away from its neighbour (eV/Å)",energy above the relaxed shape (eV)
COCOC(=O)OCc1ccc(C(F)(F)F)cc1,C8–H24,1.086,1.195,-2.673,0.161

COCOC(=O)OCc1ccc(C(F)(F)F)cc1

{"atoms": ["C", "O", "C", "O", "C", "O", "O", "C", "C", "C", "C", "C", "C", "F", "F", "F", "C", "C", "H", "H", "H", "H", "H", "H", "H", "H", "H", "H", "H"],
 "positions": [[-1.341, -3.452, -3.195], [-0.241, -2.855, -3.866], [0.531, -2.045, -3.07], [-0.101, -0.775, -2.817], [-0.696, -0.634, -1.633], [-0.788, -1.465, -0.767], [-1.183, 0.607, -1.57], [-1.767, 0.943, -0.299], [-0.712, 1.208, 0.737], [0.277, 2.161, 0.491], [1.253, 2.419, 1.441], [1.235, 1.729, 2.65], [2.319, 1.98, 3.656], [2.698, 3.262, 3.672], [3.416, 1.256, 3.387], [1.939, 1.66, 4.896], [0.255, 0.779, 2.905], [-0.713, 0.517, 1.942], [-1.741, -4.202, -3.87], [-1.021, -3.921, -2.265], [-2.114, -2.716, -2.974], [1.424, -1.798, -3.633], [0.761, -2.505, -2.109], [-2.404, 1.928, -0.528], [-2.429, 0.142, 0.022], [0.284, 2.695, -0.45], [2.017, 3.159, 1.254], [0.251, 0.245, 3.843], [-1.466, -0.236, 2.126]],
 "forces": [[-0.021, 0.007, -0.018], [0.012, 0.012, 0.004], [-0.002, -0.016, 0.005], [-0.004, 0.013, -0.008], [0.009, -0.043, 0.049], [-0.002, 0.019, -0.016], [-0.066, 0.097, 0.038], [-1.223, 1.986, -0.483], [-0.043, 0.106, -0.082], [-0.003, -0.012, 0.013], [0.01, 0.015, -0.024], [-0.024, -0.031, 0.038], [0.002, -0.026, -0.031], [0.004, 0.025, -0.002], [0.001, 0.004, 0.003], [-0.011, -0.004, 0.014], [0.033, 0.024, 0.002], [-0.026, -0.007, -0.001], [-0.004, 0.006, 0.001], [0.006, -0.005, 0.014], [0.011, -0.005, 0.004], [-0.002, -0.001, -0.003], [-0.003, -0.002, -0.003], [1.414, -2.211, 0.508], [-0.061, 0.066, -0.026], [-0.005, -0.003, 0.009], [0.002, 0.003, -0.002], [-0.001, -0.007, 0.0], [0.0, -0.008, -0.001]]}